## Enthalpies of homolysis of CC(=O)Oc1cccc(C(C)=O)n1, calculated (isolated molecules, 298.15 K, ±2 kJ/mol)

bond	radicals formed	enthalpy of homolysis (kJ/mol)
C-C	methyl radical ([CH3]) + CC(=O)c1cccc(O[C]=O)n1	387.7
C-O	acetyl radical (C[C]=O) + CC(=O)c1cccc([O])n1	337.4
C-O	CC([O])=O + CC(=O)c1ccc[c]n1	412.3
C-C	CC(=O)Oc1ccc[c]n1 + acetyl radical (C[C]=O)	396.4
C-C	CC(=O)Oc1cccc([C]=O)n1 + methyl radical ([CH3])	371.7
C-H	[CH2]C(=O)Oc1cccc(C(C)=O)n1 + hydrogen atom ([H])	412.5
C-H	CC(=O)Oc1[c]ccc(C(C)=O)n1 + hydrogen atom ([H])	480.7
C-H	CC(=O)Oc1c[c]cc(C(C)=O)n1 + hydrogen atom ([H])	471.0
C-H	CC(=O)Oc1cc[c]c(C(C)=O)n1 + hydrogen atom ([H])	485.0
C-H	[CH2]C(=O)c1cccc(OC(C)=O)n1 + hydrogen atom ([H])	400.2